Isomers (computed, gas phase, 298.15 K)

**C4H9NO2Si (±0.8 kJ/mol)**

isomer: relative enthalpy (kJ/mol)
C/N=C(/[SiH3])CC(=O)O: 10.9
C/N=C(\[SiH3])CC(=O)O: 0.0

**C9H12O4 (±1 kJ/mol)**

C=C(C)CC(=O)/C=C(\O)OC(C)=O: 0.0
C=C(C)CC(=O)/C=C(/O)OC(C)=O: 35.0

**C14H28N2S (±1.1 kJ/mol)**

CS[C@]12C[C@H](C)[C@@H](N(C)C)CCC[C@@H]1CCN2: 4.2
CS[C@]12C[C@H](C)[C@@H](N(C)C)CCC[C@H]1CCN2: 6.5
CS[C@]12C[C@@H](C)[C@H](N(C)C)CCC[C@H]1CCN2: 0.0
CS[C@]12C[C@H](C)[C@H](N(C)C)CCC[C@@H]1CCN2: 12.5

**C11H15N (±2 kJ/mol)**

C#CC[C@@H]1CC[C@@H](CC#N)CC1: 90.4
N#CC/C=C/[C@H]1C[C@H]1C1CCC1: 174.4
CC[C@H]1C[C@@H]1c1ccc(N)cc1: 0.0

**C10H10N4O3S2 (±3 kJ/mol)**

O=C(NCS(=O)(=O)c1ncsn1)Nc1ccccc1: 0.0
CC(=O)Nc1cnc(S(=O)(=O)Nc2cccs2)cn1: 24.5

**C6H10O3 (±0.8 kJ/mol)**

C[C@H]1C[C@@H](C(=O)O)CO1: 1.3
C[C@H]1C[C@H](C(=O)O)CO1: 0.0